Reaction enthalpies from bond strengths, calculated (isolated molecules, 298.15 K, bond dissociation enthalpies in kJ/mol, ±2 kJ/mol):

C#CC=CC(=O)OCCC(C)=O + CCl -> CC=CC(=O)OCCC(C)=O + C#CCl; broken C-C in C#CC=CC(=O)OCCC(C)=O 585, C-Cl in CCl 350; formed C-C in CC=CC(=O)OCCC(C)=O 436, C-Cl in C#CCl 459; ΔH 935 - 895 = 40 kJ/mol

C#CCC=CC(=O)OCC(C)=O + OO -> CC(=O)COC(=O)C=CO + C#CCO; broken C-C in C#CCC=CC(=O)OCC(C)=O 384, O-O in OO 210; formed C-O in CC(=O)COC(=O)C=CO 501, C-O in C#CCO 337; ΔH 594 - 838 = -244 kJ/mol